Calculated reaction thermochemistry (isolated molecules, 298.15 K, machine-learned potential, ±2 kJ/mol)

reaction	type	reaction enthalpy (kJ/mol)
CC=C[Si](C)(C)C + chlorine, ClCl = CC=C[Si](C)(C)CCl + hydrogen chloride, Cl	chlorination of a saturated carbon	-108.4
CC=C[Si](C)(C)C + hydrogen bromide, Br = CC(Br)C[Si](C)(C)C	addition of hydrogen bromide to the C=C bond	-71.4
CC=C[Si](C)(C)C + hydrogen, [H][H] = CCC[Si](C)(C)C	hydrogenation of the C=C bond	-113.4
CC=C[Si](C)(C)C + water, O = CC(O)C[Si](C)(C)C	addition of water to the C=C bond	-42.4